**Computed tautomers (isolated molecules, 298.15 K, machine-learned potential, ±0.5 kcal/mol)**

{"tautomer_a": "CCN(C)C(=O)CN", "tautomer_b": "CCN(C)C(O)C=N", "delta_h_a_to_b_kcal_per_mol": 20.6, "delta_g_a_to_b_kcal_per_mol": 22.0}
{"tautomer_a": "CCN(C)C(=O)CN", "tautomer_b": "CCN(C)C(O)=CN", "delta_h_a_to_b_kcal_per_mol": 22.8, "delta_g_a_to_b_kcal_per_mol": 24.0}
{"tautomer_a": "CCN(C)C(=O)CN(C)C", "tautomer_b": "CCN(C)C(O)=CN(C)C", "delta_h_a_to_b_kcal_per_mol": 18.7, "delta_g_a_to_b_kcal_per_mol": 19.4}
{"tautomer_a": "CCN(C)C(=O)CNC(C)=O", "tautomer_b": "C=C(O)NC=C(O)N(C)CC", "delta_h_a_to_b_kcal_per_mol": 49.5, "delta_g_a_to_b_kcal_per_mol": 50.8}
{"tautomer_a": "CCN(C)C(=O)CNC(C)=O", "tautomer_b": "CCN(C)C(O)=CN=C(C)O", "delta_h_a_to_b_kcal_per_mol": 30.3, "delta_g_a_to_b_kcal_per_mol": 31.7}
{"tautomer_a": "CCN(C)C(=O)CNC(C)=O", "tautomer_b": "C=C(O)NCC(=O)N(C)CC", "delta_h_a_to_b_kcal_per_mol": 25.7, "delta_g_a_to_b_kcal_per_mol": 26.5}
{"tautomer_a": "CCN(C)C(=O)CNC(C)=O", "tautomer_b": "CCN(C)C(=O)CN=C(C)O", "delta_h_a_to_b_kcal_per_mol": 11.5, "delta_g_a_to_b_kcal_per_mol": 13.3}
{"tautomer_a": "CCN(C)C(=O)COC(C)=O", "tautomer_b": "C=C(O)OC=C(O)N(C)CC", "delta_h_a_to_b_kcal_per_mol": 48.4, "delta_g_a_to_b_kcal_per_mol": 49.1}
{"tautomer_a": "CCN(C)C(=O)COC(C)=O", "tautomer_b": "CCN(C)C(O)=COC(C)=O", "delta_h_a_to_b_kcal_per_mol": 23.2, "delta_g_a_to_b_kcal_per_mol": 23.2}
{"tautomer_a": "CCN(C)C(=O)COC(C)=O", "tautomer_b": "C=C(O)OCC(=O)N(C)CC", "delta_h_a_to_b_kcal_per_mol": 25.6, "delta_g_a_to_b_kcal_per_mol": 26.3}
{"tautomer_a": "CCN(C)C(=O)CS", "tautomer_b": "CCN(C)C(O)=CS", "delta_h_a_to_b_kcal_per_mol": 16.8, "delta_g_a_to_b_kcal_per_mol": 17.8}
{"tautomer_a": "CCN(C)C(=O)CS", "tautomer_b": "CCN(C)C(O)C=S", "delta_h_a_to_b_kcal_per_mol": 27.2, "delta_g_a_to_b_kcal_per_mol": 28.3}
{"tautomer_a": "CCN(C)C(=O)CSC", "tautomer_b": "CCN(C)C(O)=CSC", "delta_h_a_to_b_kcal_per_mol": 17.1, "delta_g_a_to_b_kcal_per_mol": 17.8}
{"tautomer_a": "CCN(C)C(=O)Cc1cccs1", "tautomer_b": "CCN(C)C(O)=Cc1cccs1", "delta_h_a_to_b_kcal_per_mol": 18.6, "delta_g_a_to_b_kcal_per_mol": 18.9}
{"tautomer_a": "CCN(C)C(C)=O", "tautomer_b": "C=C(O)N(C)CC", "delta_h_a_to_b_kcal_per_mol": 23.8, "delta_g_a_to_b_kcal_per_mol": 24.6}